# Conformers (computed, isolated molecules, atoms numbered as in the SMILES, hydrogens last, ±0.1 kcal/mol)

## OC[C@H](F)[C@H]1CCC[C@@H]2SCC[C@H]12

{"conformer": "1", "shape": "H14-O1-C2-C3 -62°; O1-C2-C3-F4 69°; C2-C3-C5-C6 175°; C3 on C5 axial; S10 on C9 equatorial; C12 on C13 axial", "delta_e_kcal_per_mol": 0.00}
{"conformer": "2", "shape": "H14-O1-C2-C3 54°; O1-C2-C3-F4 -57°; C2-C3-C5-C6 168°; C3 on C5 axial; S10 on C9 equatorial; C12 on C13 axial", "delta_e_kcal_per_mol": 0.10}
{"conformer": "3", "shape": "H14-O1-C2-C3 56°; O1-C2-C3-F4 -60°; C2-C3-C5-C6 -76°; C3 on C5 axial; S10 on C9 equatorial; C12 on C13 axial", "delta_e_kcal_per_mol": 1.73}
{"conformer": "4", "shape": "H14-O1-C2-C3 -60°; O1-C2-C3-F4 65°; C2-C3-C5-C6 -180°", "delta_e_kcal_per_mol": 1.79}
{"conformer": "5", "shape": "H14-O1-C2-C3 174°; O1-C2-C3-F4 -179°; C2-C3-C5-C6 52°; C3 on C5 axial; S10 on C9 equatorial; C12 on C13 axial", "delta_e_kcal_per_mol": 2.06}

## OC[C@H](F)[C@@H]1CCC[C@H]2SCC[C@@H]12

{"conformer": "1", "shape": "H14-O1-C2-C3 -61°; O1-C2-C3-F4 66°; C2-C3-C5-C6 -67°", "delta_e_kcal_per_mol": 0.00}
{"conformer": "2", "shape": "H14-O1-C2-C3 54°; O1-C2-C3-F4 -57°; C2-C3-C5-C6 -69°", "delta_e_kcal_per_mol": 0.02}
{"conformer": "3", "shape": "H14-O1-C2-C3 -61°; O1-C2-C3-F4 67°; C2-C3-C5-C6 -48°", "delta_e_kcal_per_mol": 0.88}
{"conformer": "4", "shape": "H14-O1-C2-C3 -53°; O1-C2-C3-F4 51°; C2-C3-C5-C6 59°; C3 on C5 axial; S10 on C9 equatorial; C12 on C13 axial", "delta_e_kcal_per_mol": 1.27}
{"conformer": "5", "shape": "H14-O1-C2-C3 -55°; O1-C2-C3-F4 56°; C2-C3-C5-C6 56°", "delta_e_kcal_per_mol": 1.77}

## [O-][N+]#CCO

{"conformer": "1", "shape": "C3-C4-O5-H8 62°", "delta_e_kcal_per_mol": 0.00}
{"conformer": "2", "shape": "C3-C4-O5-H8 179°", "delta_e_kcal_per_mol": 1.48}

## N#Cc1ccc(C[C@H](Cl)Oc2ccccc2)cc1

{"conformer": "1", "shape": "C5-C6-C7-C8 91°; C6-C7-C8-Cl9 -173°; C7-C8-O10-C11 -161°; C8-O10-C11-C12 -10°", "delta_e_kcal_per_mol": 0.00}
{"conformer": "2", "shape": "C5-C6-C7-C8 92°; C6-C7-C8-Cl9 -174°; C7-C8-O10-C11 -159°; C8-O10-C11-C12 166°", "delta_e_kcal_per_mol": 0.01}
{"conformer": "3", "shape": "C5-C6-C7-C8 95°; C6-C7-C8-Cl9 -172°; C7-C8-O10-C11 -161°; C8-O10-C11-C12 171°", "delta_e_kcal_per_mol": 0.02}
{"conformer": "4", "shape": "C5-C6-C7-C8 -97°; C6-C7-C8-Cl9 64°; C7-C8-O10-C11 -162°; C8-O10-C11-C12 -7°", "delta_e_kcal_per_mol": 0.63}
{"conformer": "5", "shape": "C5-C6-C7-C8 -87°; C6-C7-C8-Cl9 -172°; C7-C8-O10-C11 -159°; C8-O10-C11-C12 -105°", "delta_e_kcal_per_mol": 0.70}

## COc1ccc(C[C@H](Cl)OC(C)=O)cc1

{"conformer": "1", "shape": "C1-O2-C3-C4 -179°; C5-C6-C7-C8 -93°; C6-C7-C8-Cl9 -175°; C7-C8-O10-C11 -152°; C8-O10-C11-C12 -178°", "delta_e_kcal_per_mol": 0.00}
{"conformer": "2", "shape": "C1-O2-C3-C4 -180°; C5-C6-C7-C8 -87°; C6-C7-C8-Cl9 -174°; C7-C8-O10-C11 -152°; C8-O10-C11-C12 -180°", "delta_e_kcal_per_mol": 0.01}
{"conformer": "3", "shape": "C1-O2-C3-C4 178°; C5-C6-C7-C8 82°; C6-C7-C8-Cl9 -174°; C7-C8-O10-C11 -152°; C8-O10-C11-C12 -178°", "delta_e_kcal_per_mol": 0.12}
{"conformer": "4", "shape": "C1-O2-C3-C4 -1°; C5-C6-C7-C8 100°; C6-C7-C8-Cl9 -70°; C7-C8-O10-C11 -89°; C8-O10-C11-C12 -177°", "delta_e_kcal_per_mol": 1.52}
{"conformer": "5", "shape": "C1-O2-C3-C4 -180°; C5-C6-C7-C8 99°; C6-C7-C8-Cl9 -69°; C7-C8-O10-C11 -89°; C8-O10-C11-C12 -177°", "delta_e_kcal_per_mol": 1.55}

## CC(C)CC(=O)/C=C/CC(N)=O

{"conformer": "1", "shape": "C1-C2-C4-C5 -168°; C2-C4-C5-O6 13°; C4-C5-C7-C8 -1°; C7-C8-C9-C10 -131°; C8-C9-C10-N11 138°", "delta_e_kcal_per_mol": 0.00}
{"conformer": "2", "shape": "C1-C2-C4-C5 -69°; C2-C4-C5-O6 -8°; C4-C5-C7-C8 3°; C7-C8-C9-C10 -129°; C8-C9-C10-N11 138°", "delta_e_kcal_per_mol": 0.04}
{"conformer": "3", "shape": "C1-C2-C4-C5 61°; C2-C4-C5-O6 -101°; C4-C5-C7-C8 4°; C7-C8-C9-C10 -132°; C8-C9-C10-N11 137°", "delta_e_kcal_per_mol": 0.37}
{"conformer": "4", "shape": "C1-C2-C4-C5 -176°; C2-C4-C5-O6 -111°; C4-C5-C7-C8 -167°; C7-C8-C9-C10 113°; C8-C9-C10-N11 -22°", "delta_e_kcal_per_mol": 0.56}